Computed conformers (isolated molecules, atoms numbered as in the SMILES, hydrogens last, machine-learned potential, ±0.004 eV):

**COC(=O)OCC1CCC1**

conformer  shape                                                                   relative energy (eV)
1          C1-O2-C3-O4 0°; O2-C3-O5-C6 -180°; C3-O5-C6-C7 180°; O5-C6-C7-C8 -53°   0.000
2          C1-O2-C3-O4 1°; O2-C3-O5-C6 -178°; C3-O5-C6-C7 83°; O5-C6-C7-C8 170°    0.005
3          C1-O2-C3-O4 0°; O2-C3-O5-C6 -180°; C3-O5-C6-C7 179°; O5-C6-C7-C8 -173°  0.006
4          C1-O2-C3-O4 1°; O2-C3-O5-C6 -178°; C3-O5-C6-C7 95°; O5-C6-C7-C8 -178°   0.012
5          C1-O2-C3-O4 1°; O2-C3-O5-C6 -178°; C3-O5-C6-C7 101°; O5-C6-C7-C8 52°    0.013

**COC(=O)OCCCl**

conformer  shape                                                                     relative energy (eV)
1          C1-O2-C3-O4 0°; O2-C3-O5-C6 179°; C3-O5-C6-C7 80°; O5-C6-C7-Cl8 174°      0.000
2          C1-O2-C3-O4 0°; O2-C3-O5-C6 -180°; C3-O5-C6-C7 -78°; O5-C6-C7-Cl8 -63°    0.011
3          C1-O2-C3-O4 0°; O2-C3-O5-C6 -180°; C3-O5-C6-C7 -179°; O5-C6-C7-Cl8 -180°  0.020
4          C1-O2-C3-O4 0°; O2-C3-O5-C6 -180°; C3-O5-C6-C7 -176°; O5-C6-C7-Cl8 69°    0.029
5          C1-O2-C3-O4 -1°; O2-C3-O5-C6 -176°; C3-O5-C6-C7 115°; O5-C6-C7-Cl8 -67°   0.043

**COC(=O)OCCN**

conformer  shape                                                                                      relative energy (eV)
1          C1-O2-C3-O4 0°; O2-C3-O5-C6 -179°; C3-O5-C6-C7 179°; O5-C6-C7-N8 -65°; C6-C7-N8-H16 -178°  0.000
2          C1-O2-C3-O4 1°; O2-C3-O5-C6 -179°; C3-O5-C6-C7 178°; O5-C6-C7-N8 -62°; C6-C7-N8-H16 -61°   0.008
3          C1-O2-C3-O4 1°; O2-C3-O5-C6 178°; C3-O5-C6-C7 -84°; O5-C6-C7-N8 -63°; C6-C7-N8-H16 178°    0.015
4          C1-O2-C3-O4 0°; O2-C3-O5-C6 179°; C3-O5-C6-C7 -83°; O5-C6-C7-N8 -177°; C6-C7-N8-H16 -61°   0.045
5          C1-O2-C3-O4 0°; O2-C3-O5-C6 -180°; C3-O5-C6-C7 180°; O5-C6-C7-N8 180°; C6-C7-N8-H16 -59°   0.054